## Bonds broken and formed (calculated, isolated molecules, 298.15 K, bond dissociation enthalpies in kJ/mol, machine-learned potential, ±2 kJ/mol)

CC(=O)Oc1ccc2ccc(S)cc2n1 + hydrogen sulfide (S) → methanethiol (CS) + O=COc1ccc2ccc(S)cc2n1
Broken: C-C in CC(=O)Oc1ccc2ccc(S)cc2n1 385, S-H in hydrogen sulfide (S) 380
Formed: C-S in methanethiol (CS) 311, C-H in O=COc1ccc2ccc(S)cc2n1 408
ΔH = 765 - 719 = 46 kJ/mol

O=C(O)C1C=CC1 + hydrogen chloride (Cl) → O=C(O)Cl + C1=CCC1
Broken: C-C in O=C(O)C1C=CC1 348, Cl-H in hydrogen chloride (Cl) 431
Formed: C-Cl in O=C(O)Cl 352, C-H in C1=CCC1 380
ΔH = 779 - 732 = 47 kJ/mol

O=C(O)CCBr + hydrogen fluoride (F) → O=C(O)C(F)CBr + hydrogen ([H][H])
Broken: C-H in O=C(O)CCBr 391, F-H in hydrogen fluoride (F) 570
Formed: C-F in O=C(O)C(F)CBr 424, H-H in hydrogen ([H][H]) 435
ΔH = 961 - 859 = 102 kJ/mol

CC(=O)NCNC(=O)NCC(=O)O + hydrogen peroxide (OO) → O=C(O)CNC(=O)NO + CC(=O)NCO
Broken: N-C in CC(=O)NCNC(=O)NCC(=O)O 377, O-O in hydrogen peroxide (OO) 210
Formed: N-O in O=C(O)CNC(=O)NO 281, C-O in CC(=O)NCO 389
ΔH = 587 - 670 = -83 kJ/mol